## Conformers of CC#CCOC(=O)OCP(C)C, calculated (isolated molecules, atoms numbered as in the SMILES, hydrogens last, ±0.4 kJ/mol)

conformer  shape                                                                                        relative energy (kJ/mol)
1          C3-C4-O5-C6 -76°; C4-O5-C6-O7 -7°; O5-C6-O8-C9 -175°; C6-O8-C9-P10 98°; O8-C9-P10-C11 -49°   0.0
2          C3-C4-O5-C6 81°; C4-O5-C6-O7 5°; O5-C6-O8-C9 -176°; C6-O8-C9-P10 102°; O8-C9-P10-C11 52°     2.2
3          C3-C4-O5-C6 178°; C4-O5-C6-O7 0°; O5-C6-O8-C9 -177°; C6-O8-C9-P10 101°; O8-C9-P10-C11 51°    2.5
4          C3-C4-O5-C6 82°; C4-O5-C6-O7 4°; O5-C6-O8-C9 -178°; C6-O8-C9-P10 -178°; O8-C9-P10-C11 52°    3.4
5          C3-C4-O5-C6 -77°; C4-O5-C6-O7 -5°; O5-C6-O8-C9 -178°; C6-O8-C9-P10 100°; O8-C9-P10-C11 180°  9.3